Conformers (calculated, isolated molecules, atoms numbered as in the SMILES, hydrogens last, ±0.4 kJ/mol)

C=C(SC)[C@@]12C[C@@H]([C@@H](Cc3c[nH]cn3)S(N)(=O)=O)CO[C@@H]1NCS2:

conformer: shape, energy above the lowest (kJ/mol)
1: C1-C2-S3-C4 6°; C1-C2-C5-C6 133°; C6-C7-C8-C9 -53°; C7-C8-C9-C10 -52°; C8-C9-C10-C11 123°; C2 on C5 equatorial; S24 on C5 axial; C8 on C7 equatorial; N22 on C21 equatorial, 0.00
2: C1-C2-S3-C4 -77°; C1-C2-C5-C6 118°; C6-C7-C8-C9 -69°; C7-C8-C9-C10 -146°; C8-C9-C10-C11 111°; C2 on C5 equatorial; S24 on C5 axial; C8 on C7 equatorial; N22 on C21 equatorial; hydrogen bond N16-H···N14 1.96 Å, 3.53
3: C1-C2-S3-C4 77°; C1-C2-C5-C6 108°; C6-C7-C8-C9 79°; C7-C8-C9-C10 -69°; C8-C9-C10-C11 120°; C2 on C5 equatorial; S24 on C5 axial; C8 on C7 equatorial; N22 on C21 equatorial, 4.53
4: C1-C2-S3-C4 76°; C1-C2-C5-C6 111°; C6-C7-C8-C9 72°; C7-C8-C9-C10 -166°; C8-C9-C10-C11 -174°; C2 on C5 equatorial; S24 on C5 axial; C8 on C7 equatorial; N22 on C21 equatorial; hydrogen bond N16-H···N14 2.02 Å, 12.63
5: C1-C2-S3-C4 -63°; C1-C2-C5-C6 -125°; C6-C7-C8-C9 73°; C7-C8-C9-C10 -156°; C8-C9-C10-C11 96°; C2 on C5 equatorial; S24 on C5 axial; C8 on C7 equatorial; N22 on C21 equatorial; hydrogen bond N16-H···N14 2.08 Å, 13.43

C=C(SC)[C@@]12C[C@@H]([C@H](Cc3c[nH]cn3)S(N)(=O)=O)CO[C@H]1NCS2:

1: C1-C2-S3-C4 13°; C1-C2-C5-C6 -111°; C6-C7-C8-C9 -60°; C7-C8-C9-C10 135°; C8-C9-C10-C11 -125°; hydrogen bond N16-H···N14 2.08 Å, 0.00
2: C1-C2-S3-C4 10°; C1-C2-C5-C6 -121°; C6-C7-C8-C9 60°; C7-C8-C9-C10 84°; C8-C9-C10-C11 51°, 0.84
3: C1-C2-S3-C4 -67°; C1-C2-C5-C6 -117°; C6-C7-C8-C9 -38°; C7-C8-C9-C10 -175°; C8-C9-C10-C11 -85°; hydrogen bond N16-H···N14 2.04 Å, 5.09
4: C1-C2-S3-C4 -85°; C1-C2-C5-C6 25°; C6-C7-C8-C9 60°; C7-C8-C9-C10 73°; C8-C9-C10-C11 -137°, 6.02
5: C1-C2-S3-C4 68°; C1-C2-C5-C6 23°; C6-C7-C8-C9 -56°; C7-C8-C9-C10 131°; C8-C9-C10-C11 120°, 8.96

C=C(SC)[C@@]12C[C@H]([C@@H](Cc3c[nH]cn3)S(N)(=O)=O)CO[C@H]1NCS2:

1: C1-C2-S3-C4 -133°; C1-C2-C5-C6 -133°; C6-C7-C8-C9 150°; C7-C8-C9-C10 -67°; C8-C9-C10-C11 110°; C2 on C5 axial; S24 on C5 equatorial; C8 on C7 equatorial; N22 on C21 equatorial, 0.00
2: C1-C2-S3-C4 64°; C1-C2-C5-C6 -120°; C6-C7-C8-C9 156°; C7-C8-C9-C10 -68°; C8-C9-C10-C11 113°; C2 on C5 axial; S24 on C5 equatorial; C8 on C7 equatorial; N22 on C21 equatorial, 1.21
3: C1-C2-S3-C4 13°; C1-C2-C5-C6 69°; C6-C7-C8-C9 160°; C7-C8-C9-C10 -146°; C8-C9-C10-C11 112°; C2 on C5 axial; S24 on C5 equatorial; C8 on C7 equatorial; N22 on C21 equatorial; hydrogen bond N16-H···N14 1.96 Å, 4.10
4: C1-C2-S3-C4 59°; C1-C2-C5-C6 -119°; C6-C7-C8-C9 156°; C7-C8-C9-C10 -68°; C8-C9-C10-C11 114°; C2 on C5 axial; S24 on C5 equatorial; C8 on C7 equatorial; N22 on C21 equatorial, 7.47
5: C1-C2-S3-C4 -82°; C1-C2-C5-C6 21°; C6-C7-C8-C9 156°; C7-C8-C9-C10 180°; C8-C9-C10-C11 86°; C2 on C5 axial; S24 on C5 equatorial; C8 on C7 equatorial; N22 on C21 equatorial; hydrogen bond N16-H···N14 2.04 Å, 8.85